Computed enthalpies of homolysis (gas phase, 298.15 K, some bonds left out, machine-learned potential, ±2 kJ/mol)

CC(C)(C)CC(=O)OC(=O)CN

bond: radicals formed | enthalpy of homolysis (kJ/mol)
C-H: [CH2]C(C)(C)CC(=O)OC(=O)CN + hydrogen atom, [H] | 429
N-H: CC(C)(C)CC(=O)OC(=O)C[NH] + hydrogen atom, [H] | 423
C-H: CC(C)(C)[CH]C(=O)OC(=O)CN + hydrogen atom, [H] | 392
C-C: [CH2]C(C)(C)C + NCC(=O)O[C]=O | 378
C-O: CC(C)(C)CC([O])=O + NC[C]=O | 371
C-C: methyl radical, [CH3] + C[C](C)CC(=O)OC(=O)CN | 365
C-C: tert-butyl radical, C[C](C)C + [CH2]C(=O)OC(=O)CN | 348
C-C: CC(C)(C)CC(=O)O[C]=O + [CH2]N | 347
C-N: [CH2]C(=O)OC(=O)CC(C)(C)C + amino radical, [NH2] | 342
C-H: CC(C)(C)CC(=O)OC(=O)[CH]N + hydrogen atom, [H] | 329

NCC(N)C(=O)OCC1CC1

C-H: NCC(N)C(=O)OCC1[CH]C1 + hydrogen atom, [H] | 457
C-H: NCC(N)C(=O)OC[C]1CC1 + hydrogen atom, [H] | 452
N-H: [NH]C(CN)C(=O)OCC1CC1 + hydrogen atom, [H] | 424
N-H: [NH]CC(N)C(=O)OCC1CC1 + hydrogen atom, [H] | 420
C-C: [CH2]OC(=O)C(N)CN + [CH]1CC1 | 415
C-O: NCC(N)[C]=O + [O]CC1CC1 | 414
C-H: NCC(N)C(=O)O[CH]C1CC1 + hydrogen atom, [H] | 408
C-H: N[CH]C(N)C(=O)OCC1CC1 + hydrogen atom, [H] | 382
C-N: amino radical, [NH2] + [CH2]C(N)C(=O)OCC1CC1 | 366
C-C: N[CH]CN + O=[C]OCC1CC1 | 357
C-N: NC[CH]C(=O)OCC1CC1 + amino radical, [NH2] | 345
C-H: NC[C](N)C(=O)OCC1CC1 + hydrogen atom, [H] | 332
C-C: [CH2]N + N[CH]C(=O)OCC1CC1 | 272

C=COCc1ccc(C)cc1

C-H: [CH]=COCc1ccc(C)cc1 + hydrogen atom, [H] | 472
C-H: C=COCc1c[c]c(C)cc1 + hydrogen atom, [H] | 471
C-H: C=COCc1[c]cc(C)cc1 + hydrogen atom, [H] | 471
C-H: C=[C]OCc1ccc(C)cc1 + hydrogen atom, [H] | 457
C-C: C=COCc1cc[c]cc1 + methyl radical, [CH3] | 433
C-C: [CH2]OC=C + Cc1cc[c]cc1 | 422
C-O: vinyl radical, [CH]=C + Cc1ccc(C[O])cc1 | 421
C-H: [CH2]c1ccc(COC=C)cc1 + hydrogen atom, [H] | 374
C-H: C=CO[CH]c1ccc(C)cc1 + hydrogen atom, [H] | 357
C-O: C=C[O] + [CH2]c1ccc(C)cc1 | 220

N#Cc1nc[nH]n1

C-C: [C]#N + [c]1nc[nH]n1 | 566
C-H: N#Cc1n[c][nH]n1 + hydrogen atom, [H] | 500
N-H: N#CC1=N[N]C=N1 + hydrogen atom, [H] | 461